Vibrations of O=C(/C=C/C(F)F)OCF, C5H5F3O2, calculated (gas phase, harmonic)

Frequencies (harmonic, cm-1): 37, 56, 87, 120, 132, 170, 244, 322, 370, 462, 531, 582, 642, 720, 775, 882, 945, 981, 1012, 1077, 1098, 1110, 1186, 1188, 1200, 1300, 1321, 1334, 1389, 1421, 1464, 1521, 1727, 1810, 3090, 3109, 3185, 3194, 3227
Zero-point energy: 269.3 kJ/mol
Entropy at 298.15 K (vibrations below 60 cm^-1 counted as 60): 419.4 J/(mol K)
Rotational constants (GHz): 4.133, 0.468, 0.440